Computed reaction thermochemistry (isolated molecules, 298.15 K, ±4 kJ/mol)

| reaction | heat of reaction (kJ/mol) | Gibbs energy of reaction (kJ/mol) |
| --- | --- | --- |
| CCC(Oc1c(C(C)C)nnc(Br)c1S(N)(=O)=O)C(N)F + methane (C) → ethane (CC) + CC(C)c1nnc(Br)c(S(N)(=O)=O)c1OC(C)C(N)F | 9.5 | 4.9 |
| CCC(Oc1c(C(C)C)nnc(Br)c1S(N)(=O)=O)C(N)F + hydrogen chloride (Cl) → CCC(Oc1c(C(C)C)nnc(Cl)c1S(N)(=O)=O)C(N)F + hydrogen bromide (Br) | 2.1 | 1.3 |
| CCC(c1cccnc1)c1ccsc1C + methane (C) → CCCc1ccsc1C + 3-methylpyridine (Cc1cccnc1) | 17.2 | 2.1 |
| CCC(c1cccnc1)c1ccsc1C + nitric acid (O[N+](=O)[O-]) → CCC(c1cnccc1[N+](=O)[O-])c1ccsc1C + water (O) | -110.5 | -102.3 |